Calculated bond lengths and angles of N/C=N\OC(=O)CC(=O)O (gas phase, atoms numbered as in the SMILES, hydrogens last)

bond: length (Å)
- N1-C2: 1.347
- C2=N3: 1.287
- N3-O4: 1.451
- O4-C5: 1.343
- C5=O6: 1.198
- C5-C7: 1.511
- C7-C8: 1.505
- C8=O9: 1.206
- C8-O10: 1.339

angle: value (degrees)
- N1-C2-N3: 128.9
- C2-N3-O4: 108.1
- N3-O4-C5: 113.7
- O4-C5-O6: 126.5
- O4-C5-C7: 108.8
- O6-C5-C7: 124.6
- C5-C7-C8: 110.3
- C7-C8-O9: 125.8
- C7-C8-O10: 111.4
- O9-C8-O10: 122.8